Calculated conformers (isolated molecules, atoms numbered as in the SMILES, hydrogens last, ±0.4 kJ/mol)

CC(=O)N[C@@H]1CC[C@H](C2CC2)CC1:

{"conformer": "1", "shape": "C1-C2-N4-C5 176°; C2-N4-C5-C6 -78°; C7-C8-C9-C10 153°; N4 on C5 equatorial; C9 on C8 axial", "energy_above_the_lowest_kj_per_mol": 0.00}
{"conformer": "2", "shape": "C1-C2-N4-C5 -178°; C2-N4-C5-C6 63°; C7-C8-C9-C10 153°; N4 on C5 equatorial; C9 on C8 axial", "energy_above_the_lowest_kj_per_mol": 5.18}
{"conformer": "3", "shape": "C1-C2-N4-C5 -12°; C2-N4-C5-C6 -85°; C7-C8-C9-C10 83°; N4 on C5 equatorial; C9 on C8 axial", "energy_above_the_lowest_kj_per_mol": 10.13}
{"conformer": "4", "shape": "C1-C2-N4-C5 176°; C2-N4-C5-C6 -77°; C7-C8-C9-C10 0°; N4 on C5 equatorial; C9 on C8 axial", "energy_above_the_lowest_kj_per_mol": 12.41}

CC(=O)N[C@@H]1CC[C@@H](C2CC2)CC1:

{"conformer": "1", "shape": "C1-C2-N4-C5 179°; C2-N4-C5-C6 -82°; C7-C8-C9-C10 -154°; N4 on C5 equatorial; C9 on C8 equatorial", "energy_above_the_lowest_kj_per_mol": 0.00}
{"conformer": "2", "shape": "C1-C2-N4-C5 177°; C2-N4-C5-C6 -80°; C7-C8-C9-C10 80°; N4 on C5 equatorial; C9 on C8 equatorial", "energy_above_the_lowest_kj_per_mol": 7.27}
{"conformer": "3", "shape": "C1-C2-N4-C5 -14°; C2-N4-C5-C6 -84°; C7-C8-C9-C10 -83°; N4 on C5 equatorial; C9 on C8 equatorial", "energy_above_the_lowest_kj_per_mol": 10.23}
{"conformer": "4", "shape": "C1-C2-N4-C5 12°; C2-N4-C5-C6 -151°; C7-C8-C9-C10 158°; N4 on C5 equatorial; C9 on C8 equatorial", "energy_above_the_lowest_kj_per_mol": 17.29}
{"conformer": "5", "shape": "C1-C2-N4-C5 12°; C2-N4-C5-C6 -151°; C7-C8-C9-C10 46°; N4 on C5 equatorial; C9 on C8 equatorial", "energy_above_the_lowest_kj_per_mol": 17.38}

CCOC(=O)CCN:

{"conformer": "1", "shape": "C1-C2-O3-C4 -179°; C2-O3-C4-O5 1°; O3-C4-C6-C7 179°; C4-C6-C7-N8 -66°; C6-C7-N8-H18 -170°", "energy_above_the_lowest_kj_per_mol": 0.00}
{"conformer": "2", "shape": "C1-C2-O3-C4 83°; C2-O3-C4-O5 2°; O3-C4-C6-C7 -180°; C4-C6-C7-N8 -66°; C6-C7-N8-H18 73°", "energy_above_the_lowest_kj_per_mol": 0.41}
{"conformer": "3", "shape": "C1-C2-O3-C4 82°; C2-O3-C4-O5 0°; O3-C4-C6-C7 -179°; C4-C6-C7-N8 66°; C6-C7-N8-H18 -73°", "energy_above_the_lowest_kj_per_mol": 0.54}
{"conformer": "4", "shape": "C1-C2-O3-C4 180°; C2-O3-C4-O5 0°; O3-C4-C6-C7 175°; C4-C6-C7-N8 -64°; C6-C7-N8-H18 -58°", "energy_above_the_lowest_kj_per_mol": 2.76}
{"conformer": "5", "shape": "C1-C2-O3-C4 -83°; C2-O3-C4-O5 0°; O3-C4-C6-C7 -173°; C4-C6-C7-N8 63°; C6-C7-N8-H18 -61°", "energy_above_the_lowest_kj_per_mol": 3.23}